Heats of reaction (calculated, gas phase, 298.15 K, ±0.7 kcal/mol):

reaction: type; reaction enthalpy (kcal/mol); ΔG (kcal/mol); log10 K
- COC(=O)c1cscc1C(C)C + ClCl -> COC(=O)c1cscc1C(C)(C)Cl + Cl: chlorination of a saturated carbon; -29.1; -27.8; 20.4
- COC(=O)c1cscc1C(C)C + C -> COC=O + Cc1cscc1C(C)C: exchange of groups with methane; 10.5; 7.7; -5.7
- COC(=O)c1cscc1C(C)C + ClCl -> COC(=O)c1c(C(C)C)csc1Cl + Cl: chlorination of the aromatic ring; -22.3; -22.0; 16.1
- COC(=O)c1cscc1C(C)C + O[N+](=O)[O-] -> COC(=O)c1csc([N+](=O)[O-])c1C(C)C + O: nitration of the aromatic ring with nitric acid; -21.6; -20.3; 14.9
- COC(=O)c1cscc1C(N)=O + ClCl -> COC(=O)c1csc(Cl)c1C(N)=O + Cl: chlorination of the aromatic ring; -20.6; -20.2; 14.8
- COC(=O)c1cscc1C(N)=O + O -> COC(=O)c1cscc1C(=O)O + N: hydrolysis of the C(=O)-N bond; 2.3; 2.6; -1.9
- COC(=O)c1cscc1C(N)=O + ClCl -> NC(=O)c1cscc1C(=O)OCCl + Cl: chlorination of a saturated carbon; -27.6; -26.8; 19.6
- COC(=O)c1cscc1C(N)=O + C -> COC(=O)c1cscc1C + NC=O: exchange of groups with methane; 8.2; 5.0; -3.7
- COC(=O)c1cscc1C=O + CN -> CN=Cc1cscc1C(=O)OC + O: imine formation with methylamine; -6.0; -4.8; 3.5
- COC(=O)c1cscc1C=O + O -> COC(=O)c1cscc1C(O)O: hydration of the carbonyl group; -6.8; 5.4; -4.0
- COC(=O)c1cscc1C=O + O[N+](=O)[O-] -> COC(=O)c1c(C=O)csc1[N+](=O)[O-] + O: nitration of the aromatic ring with nitric acid; -19.4; -17.8; 13.1
- COC(=O)c1cscc1C=O + ClCl -> COC(=O)c1csc(Cl)c1C=O + Cl: chlorination of the aromatic ring; -22.1; -21.8; 16.0
- COC(=O)c1cscc1CN + O -> CO + NCc1cscc1C(=O)O: hydrolysis of the C(=O)-O bond; 4.4; 3.9; -2.8
- COC(=O)c1cscc1CN + ClCl -> COC(=O)c1c(CN)csc1Cl + Cl: chlorination of the aromatic ring; -22.3; -21.8; 16.0
- COC(=O)c1cscc1CN + ClCl -> COC(=O)c1csc(Cl)c1CN + Cl: chlorination of the aromatic ring; -25.3; -24.9; 18.3
- COC(=O)c1cscc1CN + C -> COC=O + Cc1cscc1CN: exchange of groups with methane; 10.7; 7.9; -5.8